**Bonds broken and formed (computed, gas phase, 298.15 K, bond dissociation enthalpies in kJ/mol, from a machine-learned potential, ±2 kJ/mol)**

C=CCC(C)(C)C(=O)O + F (hydrogen fluoride) -> CF (fluoromethane) + C=CCC(C)C(=O)O: ΔH 66 kJ/mol
  broken: C-C in C=CCC(C)(C)C(=O)O 335, F-H in F (hydrogen fluoride) 570
  formed: C-F in CF (fluoromethane) 461, C-H in C=CCC(C)C(=O)O 378

CSC1CC(=O)OC1=O + O (water) -> CSC1(O)CC(=O)OC1=O + [H][H] (hydrogen): ΔH 73 kJ/mol
  broken: C-H in CSC1CC(=O)OC1=O 346, O-H in O (water) 496
  formed: C-O in CSC1(O)CC(=O)OC1=O 334, H-H in [H][H] (hydrogen) 435

CC(=O)Nc1cc(C=O)ccn1 + Br (hydrogen bromide) -> O=CBr + CC(=O)Nc1ccccn1 (2-acetamidopyridine): ΔH 19 kJ/mol
  broken: C-C in CC(=O)Nc1cc(C=O)ccn1 407, Br-H in Br (hydrogen bromide) 365
  formed: C-Br in O=CBr 283, C-H in CC(=O)Nc1ccccn1 (2-acetamidopyridine) 470

ON=Cc1nccs1 + BrBr (bromine) -> Br (hydrogen bromide) + ON=Cc1nc(Br)cs1: ΔH -37 kJ/mol
  broken: H-C in ON=Cc1nccs1 479, Br-Br in BrBr (bromine) 192
  formed: H-Br in Br (hydrogen bromide) 365, C-Br in ON=Cc1nc(Br)cs1 343

CC(=O)COC(=O)COO + CCl (chloromethane) -> C (methane) + O=C(CCl)COC(=O)COO: ΔH 0 kJ/mol
  broken: H-C in CC(=O)COC(=O)COO 405, C-Cl in CCl (chloromethane) 350
  formed: H-C in C (methane) 438, C-Cl in O=C(CCl)COC(=O)COO 317